## Car cut from copper chloride, Cu14Cl14, calculated

Root-mean-square spreads of the atoms along three axes (Å): as cut 4.2 × 2.5 × 2.1, relaxed 3.0 × 2.3 × 1.4

Energy released: 19.2 eV, ±2%

As cut (Å):
Cl -6.64 -4.00 -1.34
Cl -6.59 -1.34 1.33
Cl -6.62 1.36 -1.34
Cl -6.65 6.65 -1.33
Cu -5.34 -2.68 -2.65
Cu -5.30 0.00 -0.04
Cu -5.32 2.64 -2.68
Cu -5.31 5.34 0.01
Cl -4.00 -1.36 -1.33
Cl -4.01 1.32 1.35
Cl -3.99 4.01 -1.33
Cu -2.65 -0.03 2.65
Cu -2.61 2.68 0.01
Cl -1.33 -1.34 1.32
Cl -1.30 1.31 3.99
Cu -0.02 -0.00 0.02
Cu -0.03 0.00 5.31
Cu -0.03 2.68 2.66
Cl 1.34 -1.32 4.00
Cl 1.31 1.31 1.36
Cu 2.66 -2.64 0.03
Cu 2.64 2.65 0.01
Cl 3.97 -3.99 -1.34
Cl 3.96 -1.32 1.34
Cl 3.95 1.35 -1.33
Cu 5.32 -2.62 -2.66
Cu 5.31 -0.01 0.00
Cu 5.30 2.63 -2.65

Relaxed (Å):
Cl (-0.54, -2.79, -2.12); Cl (-4.31, -1.19, -0.87); Cl (-5.63, 2.12, -3.19); Cl (-1.95, 5.98, 1.39); Cu (-2.34, -1.79, -1.53); Cu (-4.91, 0.48, -2.05); Cu (-3.85, 3.20, -2.75); Cu (-2.08, 5.07, -0.53); Cl (-1.35, 0.77, -2.46); Cl (-3.68, 2.32, 0.80); Cl (-2.08, 4.38, -2.55); Cu (-2.30, 0.81, 1.60); Cu (-2.72, 1.49, -0.94); Cl (-1.38, -1.16, 1.70); Cl (-1.45, 2.38, 3.61); Cu (0.65, -0.70, 2.32); Cu (0.53, 1.76, 3.02); Cu (-1.72, 4.11, 2.37); Cl (2.35, 0.56, 2.91); Cl (1.03, 2.77, 0.47); Cu (0.03, -4.22, 1.84); Cu (-0.14, 1.75, -1.00); Cl (-1.65, -5.31, 1.11); Cl (1.74, -3.18, 2.57); Cl (2.75, -0.89, -0.86); Cu (-1.16, -4.04, -0.53); Cu (2.20, -2.15, 0.75); Cu (1.98, 0.78, 0.29)

---

## Rocket cut from germanium, Ge28H36, heated, 1.5 ps at each temperature

| temperature (K) | bonds left from before heating | pieces | outcome |
| --- | --- | --- | --- |
| 300 | 100% | 1 | holds its shape |
| 700 | 100% | 1 | holds its shape |
| 1100 | 100% | 1 | holds its shape |
| 1600 | 100% | 1 | holds its shape |
| 2200 | 97% | 1 | holds its shape |

---

## Skateboard cut from silicon, H66Si53, heated, 1.5 ps at each temperature

| temperature (K) | bonds left from before heating | pieces | outcome |
| --- | --- | --- | --- |
| 300 | 100% | 1 | holds its shape |
| 700 | 100% | 1 | holds its shape |
| 1100 | 100% | 1 | holds its shape |
| 1600 | 100% | 1 | holds its shape |
| 2200 | 100% | 1 | holds its shape |

---

## Tree cut from cubic boron nitride, B12H28N12, heated, 1.5 ps at each temperature

| temperature (K) | bonds left from before heating | pieces | outcome |
| --- | --- | --- | --- |
| 300 | 100% | 1 | holds its shape |
| 700 | 98% | 1 | holds its shape |
| 1100 | 98% | 1 | holds its shape |
| 1600 | 94% | 1 | holds its shape |
| 2200 | 74% | 4 | breaks up |

Pieces at the end of 2200 K: B8H17N9, B2H5N, BH4N and BH2N